# Conformers, calculated (isolated molecules, atoms numbered as in the SMILES, hydrogens last, from a machine-learned potential, ±0.1 kcal/mol)

## C#Cc1c(CCO)cccc1[C@@H](Cl)C[C@@H](CC)n1ncnc1O

conformer,shape,energy above the lowest (kcal/mol)
1,C3-C4-C5-C6 -88°; C4-C5-C6-O7 64°; C5-C6-O7-H29 37°; C10-C11-C12-Cl13 116°; C11-C12-C14-C15 76°; hydrogen bond O23-H···O7 1.72 Å,0.00
2,C3-C4-C5-C6 83°; C4-C5-C6-O7 63°; C5-C6-O7-H29 -65°; C10-C11-C12-Cl13 114°; C11-C12-C14-C15 64°,6.44
3,C3-C4-C5-C6 81°; C4-C5-C6-O7 64°; C5-C6-O7-H29 67°; C10-C11-C12-Cl13 118°; C11-C12-C14-C15 174°,6.61
4,C3-C4-C5-C6 174°; C4-C5-C6-O7 66°; C5-C6-O7-H29 57°; C10-C11-C12-Cl13 -49°; C11-C12-C14-C15 76°,6.99
5,C3-C4-C5-C6 -101°; C4-C5-C6-O7 64°; C5-C6-O7-H29 -57°; C10-C11-C12-Cl13 -59°; C11-C12-C14-C15 72°,7.31

## C[S@@](=O)[C@@H](C=O)Cc1ccco1

conformer,shape,energy above the lowest (kcal/mol)
1,C1-S2-C4-C5 80°; S2-C4-C5-O6 -88°; S2-C4-C7-C8 172°; C4-C7-C8-C9 -114°,0.00
2,C1-S2-C4-C5 78°; S2-C4-C5-O6 -22°; S2-C4-C7-C8 -61°; C4-C7-C8-C9 102°,0.31

## N#C[C@@](O)(CC=O)C(=O)O

conformer,shape,energy above the lowest (kcal/mol)
1,C2-C3-O4-H11 -103°; C2-C3-C5-C6 170°; C3-C5-C6-O7 -16°; C2-C3-C8-O9 104°; C3-C8-O10-H15 178°; hydrogen bond O4-H···O9 2.06 Å,0.00
2,C2-C3-O4-H11 -111°; C2-C3-C5-C6 50°; C3-C5-C6-O7 19°; C2-C3-C8-O9 118°; C3-C8-O10-H15 -4°; hydrogen bond O4-H···O9 1.92 Å; hydrogen bond O10-H···O7 1.72 Å,0.29
3,C2-C3-O4-H11 170°; C2-C3-C5-C6 -177°; C3-C5-C6-O7 15°; C2-C3-C8-O9 -88°; C3-C8-O10-H15 5°; hydrogen bond O4-H···O7 1.93 Å; hydrogen bond O10-H···O4 2.03 Å,1.31
4,C2-C3-O4-H11 -95°; C2-C3-C5-C6 179°; C3-C5-C6-O7 150°; C2-C3-C8-O9 108°; C3-C8-O10-H15 177°; hydrogen bond O4-H···O9 2.11 Å,2.63